Vibrations (computed, isolated molecules, harmonic)

**CC(=O)NC[C@H](Oc1cc2ocnc2cn1)C(F)F, C11H11F2N3O3**

Frequencies (harmonic, cm-1): 26, 32, 42, 51, 59, 77, 96, 121, 148, 172, 229, 252, 275, 284, 328, 344, 390, 422, 456, 472, 498, 507, 573, 604, 613, 630, 641, 680, 701, 778, 784, 820, 844, 849, 859, 873, 879, 925, 940, 958, 994, 1023, 1042, 1058, 1085, 1107, 1126, 1147, 1166, 1188, 1211, 1275, 1290, 1299, 1300, 1318, 1337, 1356, 1368, 1397, 1406, 1413, 1440, 1462, 1479, 1480, 1491, 1496, 1562, 1572, 1650, 1679, 1750, 3057, 3077, 3087, 3120, 3136, 3148, 3158, 3201, 3240, 3281, 3660
Zero-point energy: 588.4 kJ/mol
Entropy at 298.15 K (vibrations below 60 cm^-1 counted as 60): 559.9 J/(mol K)
Rotational constants (GHz): 0.688, 0.228, 0.198

**CC(=O)NC[C@H](Oc1cn[nH]n1)C(=O)O, C7H10N4O4**

Frequencies (harmonic, cm-1): 24, 39, 43, 69, 70, 87, 111, 162, 213, 233, 266, 332, 361, 369, 428, 434, 478, 520, 573, 622, 645, 685, 696, 714, 740, 789, 805, 850, 869, 918, 975, 987, 1005, 1040, 1060, 1068, 1103, 1161, 1166, 1205, 1238, 1262, 1272, 1308, 1359, 1378, 1384, 1402, 1415, 1438, 1443, 1472, 1481, 1495, 1523, 1556, 1593, 1749, 1822, 3045, 3059, 3074, 3139, 3146, 3148, 3297, 3519, 3653, 3690
Zero-point energy: 504.0 kJ/mol
Entropy at 298.15 K (vibrations below 60 cm^-1 counted as 60): 510.2 J/(mol K)
Rotational constants (GHz): 0.900, 0.405, 0.306